Computed positions (Å), a relaxed molecule. Atoms in the order of the SMILES, hydrogens last

atom x y z
C1 2.093 0.948 -2.626
O2 1.964 -0.165 -1.760
C3 1.138 0.046 -0.622
O4 1.595 1.127 0.136
C5 1.295 -1.241 0.179
N6 2.667 -1.285 0.679
C7 -0.303 0.333 -1.042
C8 -1.301 0.256 0.081
C9 -2.181 -0.821 0.169
C10 -3.091 -0.919 1.217
C11 -3.131 0.067 2.194
C12 -2.261 1.151 2.113
C13 -1.354 1.246 1.064
H14 2.908 0.715 -3.305
H15 1.184 1.110 -3.210
H16 2.332 1.854 -2.069
H17 2.336 0.767 0.648
H18 1.020 -2.088 -0.455
H19 0.618 -1.206 1.030
H20 3.301 -1.511 -0.075
H21 2.770 -1.985 1.397
H22 -0.320 1.329 -1.485
H23 -0.566 -0.383 -1.822
H24 -2.153 -1.592 -0.592
H25 -3.766 -1.761 1.267
H26 -3.836 -0.005 3.011
H27 -2.290 1.925 2.868
H28 -0.670 2.081 1.009

Bonds of each atom but hydrogen, with their lengths:
C1: O2 1.416, H14 1.086, H15 1.093, H16 1.090
O2: C1 1.416, C3 1.422
C3: O2 1.422, O4 1.397, C5 1.524, C7 1.528
O4: C3 1.397, H17 0.970
C5: C3 1.524, N6 1.461, H18 1.093, H19 1.088
N6: C5 1.461, H20 1.011, H21 1.008
C7: C3 1.528, C8 1.504, H22 1.090, H23 1.091
C8: C7 1.504, C9 1.394, C13 1.396
C9: C8 1.394, C10 1.391, H24 1.084
C10: C9 1.391, C11 1.389, H25 1.080
C11: C10 1.389, C12 1.392, H26 1.082
C12: C11 1.392, C13 1.390, H27 1.082
C13: C8 1.396, C12 1.390, H28 1.081

Aromatic bonds: C8:C9, C8:C13, C9:C10, C10:C11, C11:C12, C12:C13

SMILES: CO[C@](O)(CN)Cc1ccccc1